Computed electron affinities of radicals (gas phase, 298.15 K, machine-learned potential, ±2 kJ/mol)

radical,anion,electron affinity (kJ/mol)
FC(F)(F)OCN=C[S],FC(F)(F)OCN=C[S-],330